Reaction thermochemistry, computed (isolated molecules, 298.15 K, ±3 kJ/mol)

reaction: type | reaction enthalpy (kJ/mol) | Gibbs energy of reaction (kJ/mol)
- NCC1CC(O)OC1=O + ClCl → NCC1(Cl)CC(O)OC1=O + Cl: chlorination of a saturated carbon | -106 | -107
- NCC1CC(O)OC1=O → NCC1C=COC1=O + O: loss of water | 86 | 35
- O=c1ccn(CO)cc1 + ClCl → O=c1ccn(CO)c(Cl)c1 + Cl: chlorination of the aromatic ring | -121 | -116
- O=c1ccn(CO)cc1 + O[N+](=O)[O-] → O=c1ccn(CO)cc1[N+](=O)[O-] + O: nitration of the aromatic ring with nitric acid | -105 | -99
- CSc1cnccc1S + O[N+](=O)[O-] → CSc1c(S)ccnc1[N+](=O)[O-] + O: nitration of the aromatic ring with nitric acid | -109 | -103
- CSc1cnccc1S + ClCl → CSc1cnc(Cl)cc1S + Cl: chlorination of the aromatic ring | -127 | -125
- CSCC(=O)NCC=O + C → C=O + CCNC(=O)CSC: exchange of groups with methane | 43 | 36
- CSCC(=O)NCC=O + NO → CSCC(=O)NCC=NO + O: oxime formation | -50 | -44
- COP(OC)OCS + ClCl → COP(OCS)OCCl + Cl: chlorination of a saturated carbon | -123 | -118
- COP(OC)OCS + ClCl → COP(OC)OC(S)Cl + Cl: chlorination of a saturated carbon | -116 | -113
- C=C(C)C=CCC(C)C + [H][H] → C=C(C)CCCC(C)C: hydrogenation of the C=C bond | -98 | -62
- C=C(C)C=CCC(C)C + ClCl → C=C(C=CCC(C)C)CCl + Cl: chlorination of a saturated carbon | -113 | -110